Relaxed molecules, computed positions (Å). Atoms in the order of the SMILES, hydrogens last

| atom | x (Å) | y (Å) | z (Å) |
| --- | --- | --- | --- |
| C1 | -1.526 | 1.843 | 0.456 |
| C2 | -0.299 | 0.938 | 0.406 |
| C3 | 0.401 | 0.911 | 1.760 |
| C4 | -0.714 | -0.463 | -0.017 |
| C5 | -1.249 | -0.621 | -1.453 |
| O6 | -2.104 | -0.099 | -2.119 |
| N7 | -0.339 | -1.603 | -1.727 |
| C8 | 0.354 | -1.538 | -0.425 |
| Si9 | 2.183 | -1.114 | -0.595 |
| H10 | -2.037 | 1.867 | -0.504 |
| H11 | -1.239 | 2.857 | 0.731 |
| H12 | -2.232 | 1.479 | 1.205 |
| H13 | 0.391 | 1.335 | -0.344 |
| H14 | 0.720 | 1.912 | 2.047 |
| H15 | -0.282 | 0.544 | 2.528 |
| H16 | 1.281 | 0.267 | 1.762 |
| H17 | -1.423 | -0.870 | 0.707 |
| H18 | -0.132 | -2.095 | -2.581 |
| H19 | 0.240 | -2.464 | 0.145 |
| H20 | 2.760 | -2.087 | -1.545 |
| H21 | 2.371 | 0.246 | -1.134 |
| H22 | 2.876 | -1.245 | 0.701 |

Bonds of each atom but hydrogen, with their lengths:
C1: C2 1.525, H10 1.088, H11 1.089, H12 1.092
C2: C1 1.525, C3 1.524, C4 1.521, H13 1.094
C3: C2 1.524, H14 1.089, H15 1.091, H16 1.090
C4: C2 1.521, C5 1.541, C8 1.569, H17 1.092
C5: C4 1.541, O6 1.203, N7 1.367
O6: C5 1.203
N7: C5 1.367, C8 1.476, H18 1.007
C8: C4 1.569, N7 1.476, Si9 1.885, H19 1.093
Si9: C8 1.885, H20 1.477, H21 1.475, H22 1.475

Double bond: C5=O6

SMILES: CC(C)[C@H]1C(=O)N[C@H]1[SiH3]

| atom | x (Å) | y (Å) | z (Å) |
| --- | --- | --- | --- |
| O1 | 1.569 | -0.068 | -0.119 |
| C2 | 1.296 | 0.221 | -1.259 |
| O3 | 2.207 | 0.204 | -2.243 |
| C4 | -0.062 | 0.607 | -1.771 |
| C5 | -0.953 | 1.330 | -0.773 |
| O6 | -1.613 | 2.273 | -1.139 |
| C7 | -0.997 | 0.846 | 0.661 |
| C8 | -0.934 | -0.665 | 0.804 |
| O9 | -1.486 | -1.374 | -0.021 |
| Si10 | -0.009 | -1.506 | 2.257 |
| H11 | 3.037 | -0.086 | -1.843 |
| H12 | 0.024 | 1.213 | -2.668 |
| H13 | -0.571 | -0.325 | -2.030 |
| H14 | -0.175 | 1.309 | 1.208 |
| H15 | -1.934 | 1.198 | 1.097 |
| H16 | 0.799 | -0.522 | 3.000 |
| H17 | 0.831 | -2.570 | 1.690 |
| H18 | -1.029 | -2.085 | 3.152 |

Bonds of each atom but hydrogen, with their lengths:
O1: C2 1.207
C2: O1 1.207, O3 1.341, C4 1.502
O3: C2 1.341, H11 0.966
C4: C2 1.502, C5 1.521, H12 1.086, H13 1.093
C5: C4 1.521, O6 1.208, C7 1.514
O6: C5 1.208
C7: C5 1.514, C8 1.519, H14 1.091, H15 1.092
C8: C7 1.519, O9 1.220, Si10 1.917
O9: C8 1.220
Si10: C8 1.917, H16 1.474, H17 1.469, H18 1.475

Double bonds: O1=C2, C5=O6, C8=O9

SMILES: O=C(O)CC(=O)CC(=O)[SiH3]

| atom | x (Å) | y (Å) | z (Å) |
| --- | --- | --- | --- |
| C1 | 3.177 | -0.869 | 1.204 |
| C2 | 2.361 | 0.137 | 1.511 |
| C3 | 0.865 | 0.058 | 1.520 |
| O4 | 0.497 | -1.278 | 1.153 |
| C5 | -0.804 | -1.589 | 1.352 |
| C6 | -1.316 | -2.722 | 0.871 |
| S7 | -0.346 | -3.912 | -0.022 |
| C8 | -0.312 | -3.007 | -1.579 |
| O9 | -1.224 | -5.089 | -0.229 |
| C10 | 0.234 | 1.064 | 0.590 |
| C11 | -0.731 | 1.958 | 1.040 |
| C12 | -1.337 | 2.857 | 0.171 |
| C13 | -0.989 | 2.874 | -1.179 |
| N14 | -1.640 | 3.721 | -2.071 |
| C15 | -0.017 | 1.977 | -1.635 |
| C16 | 0.587 | 1.091 | -0.760 |
| H17 | 4.247 | -0.727 | 1.213 |
| H18 | 2.793 | -1.844 | 0.946 |
| H19 | 2.759 | 1.111 | 1.768 |
| H20 | 0.503 | 0.249 | 2.537 |
| H21 | -1.398 | -0.880 | 1.916 |
| H22 | -2.341 | -3.014 | 1.045 |
| H23 | 0.181 | -2.051 | -1.413 |
| H24 | 0.251 | -3.613 | -2.286 |
| H25 | -1.336 | -2.871 | -1.918 |
| H26 | -1.017 | 1.956 | 2.085 |
| H27 | -2.091 | 3.542 | 0.539 |
| H28 | -2.042 | 4.545 | -1.657 |
| H29 | -1.121 | 3.937 | -2.905 |
| H30 | 0.262 | 1.980 | -2.682 |
| H31 | 1.345 | 0.409 | -1.125 |

Bonds of each atom but hydrogen, with their lengths:
C1: C2 1.331, H17 1.079, H18 1.079
C2: C1 1.331, C3 1.498, H19 1.083
C3: C2 1.498, O4 1.434, C10 1.508, H20 1.096
O4: C3 1.434, C5 1.352
C5: O4 1.352, C6 1.333, H21 1.083
C6: C5 1.333, S7 1.776, H22 1.080
S7: C6 1.776, C8 1.801, O9 1.483
C8: S7 1.801, H23 1.088, H24 1.088, H25 1.087
O9: S7 1.483
C10: C3 1.508, C11 1.390, C16 1.396
C11: C10 1.390, C12 1.389, H26 1.083
C12: C11 1.389, C13 1.394, H27 1.083
C13: C12 1.394, N14 1.392, C15 1.399
N14: C13 1.392, H28 1.006, H29 1.006
C15: C13 1.399, C16 1.384, H30 1.084
C16: C10 1.396, C15 1.384, H31 1.083

Double bonds: C1=C2, C5=C6, S7=O9
Aromatic bonds: C10:C11, C10:C16, C11:C12, C12:C13, C13:C15, C15:C16

C3 [C@H]: H20, O4, C10 anticlockwise seen from C2
C5=C6 Z: O4 and S7 on the same side

SMILES: C=C[C@H](O/C=C\[S@](C)=O)c1ccc(N)cc1

| atom | x (Å) | y (Å) | z (Å) |
| --- | --- | --- | --- |
| O1 | -1.532 | 0.165 | 3.085 |
| C2 | -1.823 | -0.002 | 1.932 |
| O3 | -2.866 | 0.592 | 1.331 |
| C4 | -1.050 | -0.884 | 0.966 |
| N5 | -0.200 | -1.759 | 1.725 |
| Si6 | 0.689 | -3.070 | 1.073 |
| C7 | -0.315 | 0.023 | -0.014 |
| C8 | -0.888 | 0.337 | -1.246 |
| C9 | -0.232 | 1.175 | -2.136 |
| C10 | 0.998 | 1.696 | -1.766 |
| N11 | 1.700 | 2.582 | -2.703 |
| O12 | 2.777 | 3.040 | -2.348 |
| O13 | 1.166 | 2.808 | -3.777 |
| C14 | 1.592 | 1.404 | -0.548 |
| C15 | 0.925 | 0.559 | 0.328 |
| H16 | -3.276 | 1.169 | 1.988 |
| H17 | -1.790 | -1.454 | 0.395 |
| H18 | -0.109 | -1.477 | 2.689 |
| H19 | -0.207 | -3.881 | 0.221 |
| H20 | 1.192 | -3.851 | 2.215 |
| H21 | 1.828 | -2.651 | 0.228 |
| H22 | -1.850 | -0.078 | -1.511 |
| H23 | -0.650 | 1.424 | -3.098 |
| H24 | 2.551 | 1.832 | -0.305 |
| H25 | 1.370 | 0.302 | 1.278 |

Bonds of each atom but hydrogen, with their lengths:
O1: C2 1.201
C2: O1 1.201, O3 1.342, C4 1.519
O3: C2 1.342, H16 0.966
C4: C2 1.519, N5 1.437, C7 1.524, H17 1.095
N5: C4 1.437, Si6 1.713, H18 1.009
Si6: N5 1.713, H19 1.479, H20 1.472, H21 1.479
C7: C4 1.524, C8 1.395, C15 1.394
C8: C7 1.395, C9 1.387, H22 1.081
C9: C8 1.387, C10 1.386, H23 1.078
C10: C9 1.386, N11 1.468, C14 1.386
N11: C10 1.468, O12 1.223, O13 1.221
O12: N11 1.223
O13: N11 1.221
C14: C10 1.386, C15 1.388, H24 1.078
C15: C7 1.394, C14 1.388, H25 1.080

Double bonds: O1=C2, N11=O12
Aromatic bonds: C7:C8, C7:C15, C8:C9, C9:C10, C10:C14, C14:C15

C4 [C@H]: H17, N5, C7 anticlockwise seen from C2

SMILES: O=C(O)[C@H](N[SiH3])c1ccc([N+](=O)[O-])cc1

| atom | x (Å) | y (Å) | z (Å) |
| --- | --- | --- | --- |
| C1 | 0.780 | 2.206 | 2.015 |
| C2 | 0.204 | 1.348 | 1.393 |
| C3 | -0.544 | 0.337 | 0.649 |
| C4 | -1.353 | 0.958 | -0.491 |
| C5 | -2.314 | -0.073 | -1.068 |
| C6 | -1.650 | -1.402 | -1.273 |
| C7 | -0.464 | -1.725 | -0.751 |
| C8 | 0.344 | -0.797 | 0.106 |
| S9 | 1.759 | -0.230 | -0.897 |
| C10 | 3.056 | -0.136 | 0.353 |
| H11 | 1.296 | 2.958 | 2.559 |
| H12 | -1.248 | -0.130 | 1.347 |
| H13 | -0.655 | 1.300 | -1.258 |
| H14 | -1.894 | 1.830 | -0.128 |
| H15 | -3.170 | -0.201 | -0.398 |
| H16 | -2.724 | 0.281 | -2.014 |
| H17 | -2.172 | -2.134 | -1.876 |
| H18 | -0.021 | -2.690 | -0.963 |
| H19 | 0.775 | -1.353 | 0.941 |
| H20 | 3.953 | 0.200 | -0.161 |
| H21 | 3.245 | -1.118 | 0.782 |
| H22 | 2.797 | 0.575 | 1.132 |

Bonds of each atom but hydrogen, with their lengths:
C1: C2 1.206, H11 1.062
C2: C1 1.206, C3 1.461
C3: C2 1.461, C4 1.530, C8 1.539, H12 1.096
C4: C3 1.530, C5 1.523, H13 1.092, H14 1.089
C5: C4 1.523, C6 1.500, H15 1.095, H16 1.090
C6: C5 1.500, C7 1.335, H17 1.083
C7: C6 1.335, C8 1.499, H18 1.083
C8: C3 1.539, C7 1.499, S9 1.825, H19 1.092
S9: C8 1.825, C10 1.804
C10: S9 1.804, H20 1.087, H21 1.088, H22 1.086

Double bond: C6=C7
Triple bond: C1#C2

SMILES: C#C[C@H]1CCC=C[C@H]1SC

| atom | x (Å) | y (Å) | z (Å) |
| --- | --- | --- | --- |
| C1 | -0.808 | 0.903 | 3.519 |
| C2 | 0.074 | 0.381 | 2.885 |
| C3 | 1.142 | -0.252 | 2.121 |
| C4 | 0.923 | -0.357 | 0.628 |
| C5 | 2.069 | -1.001 | -0.088 |
| C6 | -0.204 | 0.102 | 0.067 |
| C7 | -0.531 | 0.056 | -1.372 |
| O8 | 0.134 | -0.392 | -2.277 |
| O9 | -1.743 | 0.611 | -1.572 |
| C10 | -2.169 | 0.618 | -2.936 |
| H11 | -1.582 | 1.362 | 4.081 |
| H12 | 2.075 | 0.291 | 2.291 |
| H13 | 1.313 | -1.259 | 2.510 |
| H14 | 2.272 | -1.979 | 0.353 |
| H15 | 2.969 | -0.399 | 0.050 |
| H16 | 1.876 | -1.115 | -1.148 |
| H17 | -0.962 | 0.551 | 0.692 |
| H18 | -1.462 | 1.170 | -3.551 |
| H19 | -2.247 | -0.397 | -3.315 |
| H20 | -3.138 | 1.103 | -2.936 |

Bonds of each atom but hydrogen, with their lengths:
C1: C2 1.205, H11 1.061
C2: C1 1.205, C3 1.458
C3: C2 1.458, C4 1.513, H12 1.093, H13 1.093
C4: C3 1.513, C5 1.497, C6 1.340
C5: C4 1.497, H14 1.092, H15 1.092, H16 1.083
C6: C4 1.340, C7 1.476, H17 1.080
C7: C6 1.476, O8 1.209, O9 1.348
O8: C7 1.209
O9: C7 1.348, C10 1.429
C10: O9 1.429, H18 1.088, H19 1.086, H20 1.084

Double bonds: C4=C6, C7=O8
Triple bond: C1#C2

C4=C6 E: C3 and C7 on opposite sides

SMILES: C#CC/C(C)=C/C(=O)OC